Heats of reaction (calculated, isolated molecules, 298.15 K, from a machine-learned potential, ±0.4 kcal/mol)

reaction: type | ΔH (kcal/mol)
C=C=CBr + Br → C=CC(Br)Br: addition of hydrogen bromide to the C=C bond | -26.0
C=C=CBr + BrBr → C=C(Br)C(Br)Br: addition of bromine to the C=C bond | -34.8
C=C=CBr + O → C=CC(O)Br: addition of water to the C=C bond | -24.8
C=C=CBr + Br → CC(Br)=CBr: addition of hydrogen bromide to the C=C bond | -30.1